Computed reaction enthalpies from bond strengths (isolated molecules, 298.15 K, bond dissociation enthalpies in kcal/mol, machine-learned potential, ±0.5 kcal/mol)

C#CCCOB(O)O + C → COB(O)O + C#CCC
Broken: O-C in C#CCCOB(O)O 97.8, C-H in C 104.7
Formed: O-C in COB(O)O 94.7, C-H in C#CCC 102.4
ΔH = 202.5 - 197.1 = 5.4 kcal/mol

CC(=O)NCOB(O)O + CCl → COB(O)O + CC(=O)NCCl
Broken: O-C in CC(=O)NCOB(O)O 95.6, C-Cl in CCl 83.6
Formed: O-C in COB(O)O 94.7, C-Cl in CC(=O)NCCl 77.1
ΔH = 179.2 - 171.8 = 7.4 kcal/mol